Proton affinities (computed, isolated molecules, 298.15 K, machine-learned potential, ±0.5 kcal/mol)

COc1ccc(CCO)cc1:

{"ion_formed": "COc1ccc(CC[OH2+])cc1", "atom": "O", "proton_affinity_kcal_per_mol": 196.4}
{"ion_formed": "C[OH+]c1ccc(CCO)cc1", "atom": "O", "proton_affinity_kcal_per_mol": 190.3}

CP(C)CCC(F)F:

{"ion_formed": "C[PH+](C)CCC(F)F", "atom": "P", "proton_affinity_kcal_per_mol": 229.5}

CP(C)CCCCO:

{"ion_formed": "C[PH+](C)CCCCO", "atom": "P", "proton_affinity_kcal_per_mol": 235.8}